Isomers, calculated (isolated molecules, 298.15 K)

C10H12F3N3O2S (±0.8 kcal/mol)

isomer	relative enthalpy (kcal/mol)
CNc1cc(C(F)F)c([C@](CF)(CS)C(=O)O)nn1	0.0
ON/C(=C\[C@H]1CCOCS1)c1n[nH]cc1C(F)(F)F	40.5
ONCSc1ccc2c(c1)C[C@](NO)(C(F)(F)F)N2	42.6

C8H11ClN2O2S (±0.6 kcal/mol)

isomer	relative enthalpy (kcal/mol)
NCCNS(=O)(=O)c1cccc(Cl)c1	0.0
NCc1cccc(S(=O)(=O)NCCl)c1	0.6

C12H12N2 (±0.6 kcal/mol)

isomer	relative enthalpy (kcal/mol)
Cc1ccc(C[C@H](C#N)CC#N)cc1	0.0
N#CCCCCc1ccc(C#N)cc1	0.2
C=C/C(Cc1ccc(C#N)cc1)=N/C	23.1
C=CC/C(=N\C)c1ccc(C#N)cc1	23.7
C=CCN/C=C/c1ccc(C#N)cc1	25.0
C=CC/C=N/Cc1ccc(C#N)cc1	26.0
C=CN[C@H](C=C)c1ccc(C#N)cc1	28.6
N#Cc1ccc(/C=N/CC2CC2)cc1	29.0
C=C[C@H](C#N)N/C=C/c1ccccc1	29.9
N#Cc1ccc(C/N=C/C2CC2)cc1	30.0
C#CC/C=C/C=N/c1ccc(N)cc1	53.1
C#C/C=C\N[C@H](C=C)c1ccncc1	63.8

C5H9FN2O (±0.19 kcal/mol)

isomer	relative enthalpy (kcal/mol)
ON[C@]1(F)[C@H]2CCN[C@H]21	0.0
ON[C@@]1(F)[C@H]2CCN[C@H]21	0.9

C11H12F2N2 (±0.7 kcal/mol)

isomer	relative enthalpy (kcal/mol)
N#C[C@](N)(Cc1ccccc1)CC(F)F	0.0
Cc1ccc([C@](N)(C#N)CC(F)F)cc1	0.4

C8H7FN2O2 (±0.2 kcal/mol)

isomer	relative enthalpy (kcal/mol)
O=[N+]([O-])c1ccc([C@H]2C[N@]2F)cc1	0.0
O=[N+]([O-])c1ccc([C@H]2C[N@@]2F)cc1	2.9

C8H9NO2 (±0.2 kcal/mol)

isomer	relative enthalpy (kcal/mol)
C#CC[C@H]1C(=O)N[C@@H]1C(C)=O	0.0
C#CC[C@H]1C(=O)N[C@H]1C(C)=O	1.0

C10H14N2 (±0.2 kcal/mol)

isomer	relative enthalpy (kcal/mol)
C=C[C@H](CC#N)N/C=C/C(=C)C	0.0
C=C[C@H](CC#N)N/C=C\C(=C)C	2.1